Computed isomers (gas phase, 298.15 K, machine-learned potential, ±0.2 kcal/mol)

C11H12O:

isomer	ΔH relative to the lowest isomer listed (kcal/mol)
C=C(/C=C\C1CC1)c1ccco1	0.0
C=C(/C=C/C1CC1)c1ccco1	0.3

C7H7F3O3:

isomer	ΔH relative to the lowest isomer listed (kcal/mol)
O=C(/C=C/[C@@H]1CO1)COC(F)(F)F	0.0
O=C(/C=C\[C@@H]1CO1)COC(F)(F)F	1.1

C8H11NO3:

isomer	ΔH relative to the lowest isomer listed (kcal/mol)
C=C(C)[C@@H]1NC(=O)[C@H]1OC(C)=O	0.0
C=C(C)[C@@H]1NC(=O)[C@@H]1OC(C)=O	0.6

C13H11F3O:

isomer	ΔH relative to the lowest isomer listed (kcal/mol)
C=C/C=C(\C(=O)c1ccc(C)cc1)C(F)(F)F	0.0
C=C/C=C(/C(=O)c1ccc(C)cc1)C(F)(F)F	1.1